Relaxed molecules: calculated positions (Å); atoms in the order of the SMILES, hydrogens last

C/C(=C\[S@](C)=O)C1CC1

atom  x (Å)   y (Å)   z (Å)
C1    -0.654  0.998   1.620
C2    -0.397  0.144   0.414
C3    0.744   0.148   -0.286
S4    2.188   1.069   0.157
C5    2.245   2.045   -1.352
O6    3.330   0.126   0.076
C7    -1.531  -0.742  0.041
C8    -1.358  -1.982  -0.779
C9    -1.632  -2.101  0.694
H10   0.213   1.581   1.914
H11   -1.480  1.682   1.419
H12   -0.960  0.367   2.455
H13   0.893   -0.489  -1.151
H14   3.154   2.641   -1.310
H15   1.368   2.687   -1.400
H16   2.281   1.365   -2.201
H17   -2.474  -0.221  -0.071
H18   -0.367  -2.239  -1.117
H19   -2.152  -2.239  -1.463
H20   -0.806  -2.398  1.323
H21   -2.605  -2.440  1.014

Bonds of each atom but hydrogen, with their lengths:
C1: C2 1.500, H10 1.085, H11 1.091, H12 1.090
C2: C1 1.500, C3 1.339, C7 1.487
C3: C2 1.339, S4 1.769, H13 1.085
S4: C3 1.769, C5 1.798, O6 1.483
C5: S4 1.798, H14 1.088, H15 1.088, H16 1.088
O6: S4 1.483
C7: C2 1.487, C8 1.497, C9 1.511, H17 1.083
C8: C7 1.497, C9 1.503, H18 1.078, H19 1.079
C9: C7 1.511, C8 1.503, H20 1.080, H21 1.079

C[S@](=O)C/C(CN)=N\O

atom  x (Å)   y (Å)   z (Å)
C1    2.018   0.906   -1.219
S2    1.903   0.736   0.561
O3    2.239   -0.676  0.867
C4    0.095   0.920   0.716
C5    -0.672  -0.105  -0.049
C6    -0.838  -1.468  0.557
N7    -1.608  -1.342  1.795
N8    -1.234  0.087   -1.182
O9    -1.033  1.396   -1.660
H10   1.439   0.116   -1.691
H11   3.072   0.804   -1.462
H12   1.646   1.886   -1.515
H13   -0.147  1.936   0.410
H14   -0.098  0.789   1.780
H15   0.155   -1.842  0.808
H16   -1.287  -2.125  -0.191
H17   -2.591  -1.237  1.587
H18   -1.508  -2.175  2.358
H19   -1.550  1.392   -2.468

Bonds of each atom but hydrogen, with their lengths:
C1: S2 1.792, H10 1.087, H11 1.086, H12 1.089
S2: C1 1.792, O3 1.483, C4 1.824
O3: S2 1.483
C4: S2 1.824, C5 1.491, H13 1.088, H14 1.089
C5: C4 1.491, C6 1.501, N8 1.279
C6: C5 1.501, N7 1.463, H15 1.090, H16 1.092
N7: C6 1.463, H17 1.010, H18 1.010
N8: C5 1.279, O9 1.408
O9: N8 1.408, H19 0.959

CC(=O)[C@@H]1C=C[C@@H](c2ccccc2)C=C1

atom  x (Å)   y (Å)   z (Å)
C1    -2.030  0.176   3.463
C2    -0.613  -0.297  3.661
O3    -0.185  -0.616  4.746
C4    0.281   -0.366  2.415
C5    0.385   0.978   1.758
C6    -0.013  1.228   0.510
C7    -0.590  0.194   -0.413
C8    0.189   0.146   -1.715
C9    -0.418  0.444   -2.931
C10   0.308   0.396   -4.119
C11   1.652   0.048   -4.097
C12   2.268   -0.252  -2.885
C13   1.541   -0.203  -1.702
C14   -0.631  -1.165  0.227
C15   -0.232  -1.417  1.473
H16   -2.518  -0.414  2.688
H17   -2.027  1.212   3.123
H18   -2.572  0.094   4.400
H19   1.258   -0.666  2.801
H20   0.810   1.778   2.352
H21   0.102   2.225   0.102
H22   -1.614  0.489   -0.670
H23   -1.466  0.714   -2.951
H24   -0.177  0.630   -5.055
H25   2.220   0.012   -5.017
H26   3.314   -0.521  -2.862
H27   2.019   -0.437  -0.760
H28   -0.985  -1.978  -0.395
H29   -0.276  -2.430  1.856

Bonds of each atom but hydrogen, with their lengths:
C1: C2 1.507, H16 1.089, H17 1.090, H18 1.086
C2: C1 1.507, O3 1.209, C4 1.535
O3: C2 1.209
C4: C2 1.535, C5 1.500, C15 1.502, H19 1.092
C5: C4 1.500, C6 1.334, H20 1.083
C6: C5 1.334, C7 1.501, H21 1.083
C7: C6 1.501, C8 1.518, C14 1.503, H22 1.096
C8: C7 1.518, C9 1.391, C13 1.396
C9: C8 1.391, C10 1.393, H23 1.082
C10: C9 1.393, C11 1.388, H24 1.080
C11: C10 1.388, C12 1.392, H25 1.082
C12: C11 1.392, C13 1.389, H26 1.080
C13: C8 1.396, C12 1.389, H27 1.082
C14: C7 1.503, C15 1.332, H28 1.083
C15: C4 1.502, C14 1.332, H29 1.084

C=C[C@H](OC(=O)COC)C1CCC1

atom  x (Å)   y (Å)   z (Å)
C1    -2.141  1.940   -1.773
C2    -1.492  1.807   -0.619
C3    -0.400  0.812   -0.406
O4    -0.760  0.035   0.767
C5    -0.505  -1.283  0.728
O6    -0.013  -1.869  -0.199
C7    -0.941  -1.911  2.041
O8    -0.667  -3.272  2.128
C9    -1.542  -4.061  1.342
C10   0.935   1.472   -0.153
C11   2.209   0.596   -0.099
C12   2.952   1.725   -0.846
C13   1.579   2.252   -1.320
H14   -1.923  1.293   -2.612
H15   -2.899  2.696   -1.910
H16   -1.716  2.459   0.219
H17   -0.327  0.135   -1.256
H18   -2.007  -1.695  2.176
H19   -0.399  -1.410  2.842
H20   -1.290  -5.098  1.538
H21   -2.583  -3.883  1.633
H22   -1.418  -3.851  0.281
H23   0.865   2.102   0.737
H24   2.091   -0.288  -0.722
H25   2.578   0.296   0.881
H26   3.675   1.440   -1.605
H27   3.420   2.420   -0.150
H28   1.296   1.812   -2.277
H29   1.420   3.327   -1.363

Bonds of each atom but hydrogen, with their lengths:
C1: C2 1.331, H14 1.082, H15 1.079
C2: C1 1.331, C3 1.493, H16 1.085
C3: C2 1.493, O4 1.452, C10 1.511, H17 1.089
O4: C3 1.452, C5 1.343
C5: O4 1.343, O6 1.202, C7 1.519
O6: C5 1.202
C7: C5 1.519, O8 1.391, H18 1.096, H19 1.089
O8: C7 1.391, C9 1.416
C9: O8 1.416, H20 1.085, H21 1.095, H22 1.089
C10: C3 1.511, C11 1.547, C13 1.544, H23 1.093
C11: C10 1.547, C12 1.544, H24 1.088, H25 1.089
C12: C11 1.544, C13 1.545, H26 1.086, H27 1.089
C13: C10 1.544, C12 1.545, H28 1.091, H29 1.088

FC(F)(F)c1cccc(/C=C/CCl)c1

atom  x (Å)   y (Å)   z (Å)
F1    -1.909  -0.173  -3.730
C2    -1.288  0.891   -3.200
F3    -1.997  1.968   -3.553
F4    -0.096  0.982   -3.800
C5    -1.161  0.769   -1.710
C6    -2.193  1.212   -0.894
C7    -2.079  1.058   0.484
C8    -0.953  0.463   1.034
C9    0.085   0.003   0.217
C10   1.290   -0.640  0.749
C11   1.452   -1.104  1.993
C12   2.707   -1.756  2.444
Cl13  3.485   -0.790  3.745
C14   -0.031  0.172   -1.164
H15   -3.064  1.682   -1.326
H16   -2.869  1.412   1.130
H17   -0.874  0.372   2.108
H18   2.107   -0.759  0.045
H19   0.664   -1.020  2.730
H20   2.527   -2.737  2.875
H21   3.429   -1.840  1.637
H22   0.766   -0.163  -1.813

Bonds of each atom but hydrogen, with their lengths:
F1: C2 1.341
C2: F1 1.341, F3 1.337, F4 1.338, C5 1.500
F3: C2 1.337
F4: C2 1.338
C5: C2 1.500, C6 1.388, C14 1.390
C6: C5 1.388, C7 1.391, H15 1.080
C7: C6 1.391, C8 1.387, H16 1.080
C8: C7 1.387, C9 1.399, H17 1.081
C9: C8 1.399, C10 1.466, C14 1.396
C10: C9 1.466, C11 1.338, H18 1.085
C11: C10 1.338, C12 1.484, H19 1.082
C12: C11 1.484, Cl13 1.798, H20 1.087, H21 1.086
Cl13: C12 1.798
C14: C5 1.390, C9 1.396, H22 1.081

C=C[C@H](OC(C)=O)S/C=C\c1ccc(C#N)cc1

atom  x (Å)   y (Å)   z (Å)
C1    4.202   -1.144  -1.438
C2    3.388   -0.932  -0.407
C3    2.023   -1.523  -0.263
O4    1.804   -2.449  -1.322
C5    0.979   -3.489  -1.062
C6    0.845   -4.367  -2.266
O7    0.443   -3.666  0.001
S8    0.820   -0.157  -0.301
C9    -0.370  -0.727  0.846
C10   -1.377  -0.016  1.385
C11   -1.749  1.380   1.177
C12   -2.551  1.997   2.149
C13   -2.932  3.321   2.035
C14   -2.523  4.064   0.925
C15   -2.915  5.438   0.795
N16   -3.233  6.546   0.691
C17   -1.743  3.464   -0.063
C18   -1.363  2.136   0.063
H19   3.919   -1.784  -2.259
H20   5.173   -0.674  -1.469
H21   3.678   -0.280  0.405
H22   1.905   -2.030  0.694
H23   1.820   -4.771  -2.531
H24   0.488   -3.780  -3.108
H25   0.155   -5.173  -2.047
H26   -0.253  -1.766  1.123
H27   -1.986  -0.551  2.104
H28   -2.870  1.423   3.007
H29   -3.545  3.786   2.795
H30   -1.443  4.037   -0.928
H31   -0.787  1.687   -0.732

Bonds of each atom but hydrogen, with their lengths:
C1: C2 1.331, H19 1.079, H20 1.079
C2: C1 1.331, C3 1.494, H21 1.081
C3: C2 1.494, O4 1.424, S8 1.821, H22 1.089
O4: C3 1.424, C5 1.353
C5: O4 1.353, C6 1.496, O7 1.204
C6: C5 1.496, H23 1.088, H24 1.087, H25 1.083
O7: C5 1.204
S8: C3 1.821, C9 1.748
C9: S8 1.748, C10 1.345, H26 1.082
C10: C9 1.345, C11 1.460, H27 1.084
C11: C10 1.460, C12 1.403, C18 1.401
C12: C11 1.403, C13 1.382, H28 1.080
C13: C12 1.382, C14 1.397, H29 1.081
C14: C13 1.397, C15 1.435, C17 1.394
C15: C14 1.435, N16 1.157
N16: C15 1.157
C17: C14 1.394, C18 1.387, H30 1.080
C18: C11 1.401, C17 1.387, H31 1.080